Bond lengths and angles (calculated, gas phase, atoms numbered as in the SMILES, hydrogens last):

COC(=O)[C@H]1C[C@@H](F)CCC1=O

bond: length (Å)
C1-O2: 1.433
O2-C3: 1.337
C3=O4: 1.202
C3-C5: 1.509
C5-C6: 1.530
C6-C7: 1.513
C7-F8: 1.390
C7-C9: 1.513
C9-C10: 1.531
C10-C11: 1.510
C11=O12: 1.208
C11-C5: 1.529
C1-H13: 1.087
C1-H14: 1.083
C1-H15: 1.086
C5-H16: 1.094
C6-H17: 1.089
C6-H18: 1.090
C7-H19: 1.094
C9-H20: 1.089
C9-H21: 1.092
C10-H22: 1.087
C10-H23: 1.094

angle: value (degrees)
C1-O2-C3: 114.3
O2-C3-O4: 124.4
O2-C3-C5: 110.9
O4-C3-C5: 124.7
C3-C5-C6: 112.0
C3-C5-C11: 109.4
C6-C5-C11: 110.0
C5-C6-C7: 110.4
C6-C7-F8: 108.7
C6-C7-C9: 111.8
F8-C7-C9: 109.0
C7-C9-C10: 110.2
C9-C10-C11: 110.7
C10-C11-O12: 123.3

CN(C)C[C@H](C=O)CO

bond: length (Å)
C1-N2: 1.458
N2-C3: 1.456
N2-C4: 1.465
C4-C5: 1.522
C5-C6: 1.506
C6=O7: 1.208
C5-C8: 1.534
C8-O9: 1.408
C1-H10: 1.088
C1-H11: 1.099
C1-H12: 1.087
C3-H13: 1.088
C3-H14: 1.088
C3-H15: 1.099
C4-H16: 1.099
C4-H17: 1.091
C5-H18: 1.095
C6-H19: 1.106
C8-H20: 1.091
C8-H21: 1.097
O9-H22: 0.972

angle: value (degrees)
C1-N2-C3: 109.6
C1-N2-C4: 110.9
C3-N2-C4: 109.7
N2-C4-C5: 112.8
C4-C5-C6: 111.0
C4-C5-C8: 112.2
C6-C5-C8: 108.8
C5-C6-O7: 124.7
C5-C8-O9: 112.2

O=c1cc(CCl)oc2ccccc12

bond: length (Å)
O1=C2: 1.221
C2:C3: 1.458
C3:C4: 1.345
C4-C5: 1.487
C5-Cl6: 1.787
C4:O7: 1.350
O7:C8: 1.368
C8:C9: 1.394
C9:C10: 1.382
C10:C11: 1.401
C11:C12: 1.380
C12:C13: 1.401
C13:C2: 1.475
C13:C8: 1.391
C3-H14: 1.079
C5-H15: 1.086
C5-H16: 1.084
C9-H17: 1.080
C10-H18: 1.081
C11-H19: 1.080
C12-H20: 1.081

angle: value (degrees)
O1-C2-C3: 123.3
O1-C2-C13: 123.0
C3-C2-C13: 113.7
C2-C3-C4: 121.3
C3-C4-C5: 124.3
C3-C4-O7: 124.1
C5-C4-O7: 111.5
C4-C5-Cl6: 110.7
C4-O7-C8: 118.5
O7-C8-C9: 116.1
O7-C8-C13: 122.3
C9-C8-C13: 121.6
C8-C9-C10: 118.7
C9-C10-C11: 120.7